# Enthalpies of homolysis, computed (isolated molecules, 298.15 K, some bonds left out, ±0.5 kcal/mol)

## NCCNC(=O)COO

bond: radicals formed; enthalpy of homolysis (kcal/mol)
C-N: amino radical, [NH2] + [CH2]CNC(=O)COO; 87.8
C-C: [CH2]N + [CH2]NC(=O)COO; 77.7
C-N: [CH2]CN + [NH]C(=O)COO; 99.5
C-N: [NH]CCN + O=[C]COO; 98.7
C-O: [CH2]C(=O)NCCN + [O]O; 66.9
O-O: NCCNC(=O)C[O] + hydroxyl radical, [OH]; 43.6
N-H: [NH]CCNC(=O)COO + hydrogen atom, [H]; 100.0
C-H: N[CH]CNC(=O)COO + hydrogen atom, [H]; 91.4
C-H: NC[CH]NC(=O)COO + hydrogen atom, [H]; 92.5
N-H: NCC[N]C(=O)COO + hydrogen atom, [H]; 107.8
O-H: NCCNC(=O)CO[O] + hydrogen atom, [H]; 88.1

## NCCNC(=O)CO[N+](=O)[O-]

C-N: amino radical, [NH2] + [CH2]CNC(=O)CO[N+](=O)[O-]; 88.4
C-C: [CH2]N + [CH2]NC(=O)CO[N+](=O)[O-]; 79.0
C-N: [CH2]CN + [NH]C(=O)CO[N+](=O)[O-]; 100.8
C-N: [NH]CCN + O=[C]CO[N+](=O)[O-]; 100.4
C-C: NCCN[C]=O + [CH2]O[N+](=O)[O-]; 86.8
C-O: [CH2]C(=O)NCCN + [O][N+](=O)[O-]; 78.4
N-H: [NH]CCNC(=O)CO[N+](=O)[O-] + hydrogen atom, [H]; 100.2
C-H: N[CH]CNC(=O)CO[N+](=O)[O-] + hydrogen atom, [H]; 96.4
C-H: NC[CH]NC(=O)CO[N+](=O)[O-] + hydrogen atom, [H]; 93.1
N-H: NCC[N]C(=O)CO[N+](=O)[O-] + hydrogen atom, [H]; 110.0
N-O: NCCNC(=O)C[O] + O=[N+][O-]; 39.5